Reaction enthalpies from bond strengths, calculated (gas phase, 298.15 K, bond dissociation enthalpies in kcal/mol, ±0.5 kcal/mol)

O=C(c1ccc(F)cc1)C1CC1 + hydrogen, [H][H] → fluorobenzene, Fc1ccccc1 + formylcyclopropane, O=CC1CC1; broken C-C in O=C(c1ccc(F)cc1)C1CC1 99.1, H-H in hydrogen, [H][H] 104.1; formed C-H in fluorobenzene, Fc1ccccc1 113.7, C-H in formylcyclopropane, O=CC1CC1 89.6; ΔH 203.2 - 203.3 = -0.1 kcal/mol